Bond lengths and angles, calculated (isolated molecules, atoms numbered as in the SMILES, hydrogens last)

**CS(=O)(=O)CC#CS**

bond	length (Å)
C1-S2	1.764
S2=O3	1.431
S2=O4	1.433
S2-C5	1.797
C5-C6	1.449
C6#C7	1.209
C7-S8	1.687
C1-H9	1.086
C1-H10	1.087
C1-H11	1.086
C5-H12	1.091
C5-H13	1.089
S8-H14	1.339

angle	value (degrees)
C1-S2-O3	108.4
C1-S2-O4	108.8
C1-S2-C5	103.6
O3-S2-O4	120.5
O3-S2-C5	108.1
O4-S2-C5	106.3
S2-C5-C6	112.9
C5-C6-C7	177.1
C6-C7-S8	176.1

**CS(=O)(=O)CC#C[N+](=O)[O-]**

bond	length (Å)
C1-S2	1.763
S2=O3	1.430
S2=O4	1.429
S2-C5	1.802
C5-C6	1.449
C6#C7	1.201
C7-N8	1.399
N8=O9	1.224
N8-O10	1.221
C1-H11	1.088
C1-H12	1.086
C1-H13	1.086
C5-H14	1.089
C5-H15	1.090

angle	value (degrees)
C1-S2-O3	108.9
C1-S2-O4	108.7
C1-S2-C5	103.6
O3-S2-O4	120.9
O3-S2-C5	105.7
O4-S2-C5	107.6
S2-C5-C6	112.2
C5-C6-C7	176.8
C6-C7-N8	179.0
C7-N8-O9	116.4
C7-N8-O10	117.1
O9-N8-O10	126.6